Conformers, calculated (gas phase, atoms numbered as in the SMILES, hydrogens last, from a machine-learned potential, ±0.004 eV)

CCc1cc(S[C@@]2(OCO)SCC[C@@H]2C)ccc1/C=N/OC:

conformer  shape                                                                                     ΔE (eV)
1          C1-C2-C3-C4 -98°; C4-C5-S6-C7 123°; C5-S6-C7-O8 70°; S6-C7-O8-C9 61°; C7-O8-C9-O10 -92°   0.000
2          C1-C2-C3-C4 -100°; C4-C5-S6-C7 -70°; C5-S6-C7-O8 65°; S6-C7-O8-C9 65°; C7-O8-C9-O10 -85°  0.004
3          C1-C2-C3-C4 94°; C4-C5-S6-C7 112°; C5-S6-C7-O8 64°; S6-C7-O8-C9 65°; C7-O8-C9-O10 -85°    0.029
4          C1-C2-C3-C4 -1°; C4-C5-S6-C7 84°; C5-S6-C7-O8 176°; S6-C7-O8-C9 68°; C7-O8-C9-O10 -89°    0.080
5          C1-C2-C3-C4 93°; C4-C5-S6-C7 -66°; C5-S6-C7-O8 56°; S6-C7-O8-C9 65°; C7-O8-C9-O10 -157°   0.093

CCc1cc(S[C@@]2(OCO)SCC[C@@H]2C)ccc1/C=N\OC:

conformer  shape                                                                                    ΔE (eV)
1          C1-C2-C3-C4 92°; C4-C5-S6-C7 88°; C5-S6-C7-O8 175°; S6-C7-O8-C9 78°; C7-O8-C9-O10 95°    0.000
2          C1-C2-C3-C4 94°; C4-C5-S6-C7 -54°; C5-S6-C7-O8 70°; S6-C7-O8-C9 60°; C7-O8-C9-O10 -93°   0.009
3          C1-C2-C3-C4 -6°; C4-C5-S6-C7 88°; C5-S6-C7-O8 176°; S6-C7-O8-C9 79°; C7-O8-C9-O10 95°    0.020
4          C1-C2-C3-C4 62°; C4-C5-S6-C7 -68°; C5-S6-C7-O8 65°; S6-C7-O8-C9 65°; C7-O8-C9-O10 -86°   0.036
5          C1-C2-C3-C4 -90°; C4-C5-S6-C7 87°; C5-S6-C7-O8 179°; S6-C7-O8-C9 67°; C7-O8-C9-O10 -90°  0.052